Isomers, calculated (gas phase, 298.15 K, ±0.3 kcal/mol)

**C12H22FN3O4**

isomer: enthalpy above the lowest of these (kcal/mol)
CN[C@@]1([C@@H](O)CC[C@@H]2CNCN(C(=O)OC)[C@@H]2F)CO1: 0.0
CN[C@@]1([C@@H](O)CC[C@H]2CNCN(C(=O)OC)[C@@H]2F)CO1: 0.9
CN[C@@]1([C@@H](O)CC[C@H]2CNCN(C(=O)OC)[C@H]2F)CO1: 2.6
CN[C@@]1([C@@H](O)CC[C@@H]2CNCN(C(=O)OC)[C@H]2F)CO1: 3.8

**C10H8N6O2**

COC(=O)c1ncncc1/N=C\c1ncncn1: 0.0
COC(=O)c1ncncc1/N=C/c1ncncn1: 0.5